# Vibrations, computed (gas phase, harmonic)

## Fc1coc(-c2ccccc2)c1, C10H7FO

Vibrational wavenumbers, cm⁻¹: 28, 90, 131, 230, 314, 366, 370, 405, 495, 500, 607, 625, 645, 678, 701, 715, 733, 774, 805, 856, 923, 932, 989, 1006, 1015, 1017, 1034, 1056, 1100, 1161, 1174, 1202, 1212, 1260, 1314, 1341, 1364, 1438, 1484, 1523, 1587, 1632, 1651, 1674, 3182, 3189, 3198, 3208, 3214, 3278, 3306
Zero-point energy: 3.889 eV
Entropy at 298.15 K (vibrations below 60 cm^-1 counted as 60): 396.0 J/(mol K)
Rotational constants (GHz): 3.171, 0.493, 0.426

## COc1cccc(C[C@H](Cl)Nc2ncno2)c1, C11H12ClN3O2

Vibrational wavenumbers, cm⁻¹: 29, 36, 46, 62, 87, 96, 136, 182, 214, 229, 259, 278, 286, 369, 396, 442, 458, 475, 508, 542, 580, 601, 632, 649, 676, 715, 745, 768, 790, 835, 894, 899, 901, 914, 929, 955, 970, 988, 1010, 1018, 1027, 1090, 1116, 1152, 1183, 1187, 1194, 1202, 1219, 1245, 1265, 1278, 1302, 1316, 1334, 1351, 1380, 1405, 1476, 1481, 1490, 1494, 1507, 1518, 1530, 1567, 1635, 1660, 1670, 3024, 3057, 3093, 3120, 3147, 3162, 3181, 3189, 3207, 3225, 3268, 3575
Zero-point energy: 6.145 eV
Entropy at 298.15 K (vibrations below 60 cm^-1 counted as 60): 525.8 J/(mol K)
Rotational constants (GHz): 0.691, 0.237, 0.193

## CS[C@H]1CSCC[C@@H]1NCc1cn(B(O)O)c(O)n1, C10H18BN3O3S2

Vibrational wavenumbers, cm⁻¹: 10, 26, 36, 59, 68, 79, 96, 118, 127, 153, 162, 195, 220, 241, 269, 276, 291, 322, 342, 358, 371, 390, 403, 427, 438, 492, 520, 532, 551, 596, 623, 636, 659, 698, 703, 727, 738, 754, 763, 780, 787, 834, 839, 859, 930, 966, 980, 985, 1000, 1014, 1016, 1047, 1068, 1074, 1096, 1115, 1135, 1152, 1156, 1173, 1189, 1220, 1245, 1248, 1270, 1280, 1289, 1313, 1332, 1334, 1346, 1359, 1368, 1379, 1409, 1454, 1466, 1468, 1473, 1474, 1480, 1486, 1501, 1507, 1545, 1625, 1630, 3015, 3030, 3032, 3036, 3045, 3047, 3057, 3069, 3102, 3105, 3116, 3134, 3158, 3285, 3517, 3817, 3825, 3880
Zero-point energy: 8.148 eV
Entropy at 298.15 K (vibrations below 60 cm^-1 counted as 60): 610.4 J/(mol K)
Rotational constants (GHz): 0.553, 0.147, 0.125

## OB(O)[C@H]1C[C@H]2CC[C@H]21, C6H11BO2

Vibrational wavenumbers, cm⁻¹: 29, 61, 119, 187, 322, 356, 413, 436, 538, 567, 611, 670, 713, 744, 765, 837, 886, 898, 908, 960, 991, 1012, 1029, 1034, 1048, 1062, 1088, 1146, 1166, 1210, 1218, 1250, 1255, 1266, 1272, 1290, 1308, 1324, 1392, 1430, 1480, 1485, 1503, 3020, 3039, 3050, 3056, 3097, 3104, 3112, 3115, 3128, 3851, 3880
Zero-point energy: 4.633 eV
Entropy at 298.15 K (vibrations below 60 cm^-1 counted as 60): 385.4 J/(mol K)
Rotational constants (GHz): 2.957, 1.179, 1.067

## OB(O)[C@H]1C[C@@H]2CC[C@@H]21, C6H11BO2

Vibrational wavenumbers, cm⁻¹: 23, 75, 129, 193, 286, 343, 416, 444, 532, 562, 618, 657, 708, 761, 806, 822, 893, 906, 947, 957, 976, 1012, 1024, 1035, 1053, 1071, 1083, 1158, 1174, 1207, 1211, 1235, 1245, 1260, 1280, 1290, 1311, 1328, 1394, 1428, 1479, 1491, 1501, 3022, 3028, 3054, 3060, 3085, 3098, 3107, 3110, 3127, 3854, 3883
Zero-point energy: 4.634 eV
Entropy at 298.15 K (vibrations below 60 cm^-1 counted as 60): 384.1 J/(mol K)
Rotational constants (GHz): 3.437, 1.075, 0.888

## C#C/C(Cc1ccco1)=N/C, C9H9NO

Vibrational wavenumbers, cm⁻¹: 31, 37, 66, 104, 155, 188, 213, 313, 356, 385, 491, 555, 588, 609, 630, 655, 661, 747, 756, 815, 825, 879, 900, 946, 958, 1030, 1049, 1100, 1106, 1150, 1162, 1174, 1228, 1259, 1279, 1348, 1426, 1434, 1480, 1495, 1528, 1551, 1640, 1678, 2164, 3022, 3052, 3092, 3099, 3133, 3257, 3268, 3294, 3461
Zero-point energy: 4.266 eV
Entropy at 298.15 K (vibrations below 60 cm^-1 counted as 60): 432.8 J/(mol K)
Rotational constants (GHz): 1.760, 0.761, 0.638